Acidities (computed, isolated molecules, 298.15 K, ±0.6 kcal/mol)

C#CCC(=O)Nc1cccc(C)c1

| ion formed | atom | deprotonation enthalpy (kcal/mol) |
| --- | --- | --- |
| C#CCC(=O)[N-]c1cccc(C)c1 | N | 347.3 |
| C#C[CH-]C(=O)Nc1cccc(C)c1 | C | 348.7 |
| [C-]#CCC(=O)Nc1cccc(C)c1 | C | 362.7 |

C#CCC(=O)Nc1cccc(C2CC2)c1

| ion formed | atom | deprotonation enthalpy (kcal/mol) |
| --- | --- | --- |
| C#CCC(=O)[N-]c1cccc(C2CC2)c1 | N | 346.9 |
| [C-]#CCC(=O)Nc1cccc(C2CC2)c1 | C | 362.7 |

C#CCC(=O)Nc1cccc(C=C)c1

| ion formed | atom | deprotonation enthalpy (kcal/mol) |
| --- | --- | --- |
| C#CCC(=O)[N-]c1cccc(C=C)c1 | N | 345.2 |
| C#C[CH-]C(=O)Nc1cccc(C=C)c1 | C | 347.2 |
| [C-]#CCC(=O)Nc1cccc(C=C)c1 | C | 361.6 |